# Calculated electron affinities of radicals (isolated molecules, 298.15 K, ±0.6 kcal/mol)

| radical | anion | electron affinity (kcal/mol) |
| --- | --- | --- |
| C=CC1CC[C](C(N)=O)C1 | C=CC1CC[C-](C(N)=O)C1 | 30.6 |
| [NH]C1CCSCC1F | [NH-]C1CCSCC1F | 30.7 |
| COC(=O)[C]1CCC(Cc2ccccc2)C1 | COC(=O)[C-]1CCC(Cc2ccccc2)C1 | 34.3 |
| C=CC1CC[C](C(C)=O)CC1NC(C)=O | C=CC1CC[C-](C(C)=O)CC1NC(C)=O | 41.4 |
| [CH2]C(=O)NC1CC(C(C)=O)CCC1C=C | C=CC1CCC(C(C)=O)CC1NC([CH2-])=O | 42.1 |
| CC(C)(C)N1C[C](C(=O)O)CC1=O | CC(C)(C)N1C[C-](C(=O)O)CC1=O | 45.7 |
| [CH2]C(=O)C1CCC(C=C)C(NC(C)=O)C1 | C=CC1CCC(C([CH2-])=O)CC1NC(C)=O | 48.9 |
| Cc1cc2ccc(C[O])cc2o1 | Cc1cc2ccc(C[O-])cc2o1 | 49.9 |
| CC(C)(C)N1CC(C(=O)O)[CH]C1=O | CC(C)(C)N1CC(C(=O)O)[CH-]C1=O | 50.5 |
| [NH]C=Cc1ccc([N+](=O)[O-])cc1 | [NH-]C=Cc1ccc([N+](=O)[O-])cc1 | 59.4 |
| C=CC1CCC(C([NH])=O)C1 | C=CC1CCC(C([NH-])=O)C1 | 67.7 |
| C=CC1CCC(C(C)=O)CC1[N]C(C)=O | C=CC1CCC(C(C)=O)CC1[N-]C(C)=O | 70.2 |
| CC(C)(C)N1CC(C([O])=O)CC1=O | CC(C)(C)N1CC(C(=O)[O-])CC1=O | 87.4 |